# Calculated conformers (gas phase, atoms numbered as in the SMILES, hydrogens last, ±0.004 eV)

## O/C=C\CF

{"conformer": "1", "shape": "H6-O1-C2-C3 0°; C2-C3-C4-F5 0°", "delta_e_ev": 0.000}
{"conformer": "2", "shape": "H6-O1-C2-C3 175°; C2-C3-C4-F5 -121°", "delta_e_ev": 0.082}
{"conformer": "3", "shape": "H6-O1-C2-C3 -180°; C2-C3-C4-F5 2°", "delta_e_ev": 0.258}

## O/C=C\CO

{"conformer": "1", "shape": "H6-O1-C2-C3 -8°; C2-C3-C4-O5 36°; C3-C4-O5-H11 63°; hydrogen bond O1-H···O5 1.93 Å", "delta_e_ev": 0.000}
{"conformer": "2", "shape": "H6-O1-C2-C3 4°; C2-C3-C4-O5 -14°; C3-C4-O5-H11 170°; hydrogen bond O1-H···O5 1.85 Å", "delta_e_ev": 0.030}
{"conformer": "3", "shape": "H6-O1-C2-C3 1°; C2-C3-C4-O5 118°; C3-C4-O5-H11 -45°", "delta_e_ev": 0.146}
{"conformer": "4", "shape": "H6-O1-C2-C3 179°; C2-C3-C4-O5 -120°; C3-C4-O5-H11 56°", "delta_e_ev": 0.160}

## O/C=C/c1ccc(F)cc1

{"conformer": "1", "shape": "H11-O1-C2-C3 1°; C2-C3-C4-C5 -158°", "delta_e_ev": 0.000}
{"conformer": "2", "shape": "H11-O1-C2-C3 -174°; C2-C3-C4-C5 22°", "delta_e_ev": 0.043}

## O/C=C\c1ccc(F)cc1

{"conformer": "1", "shape": "H11-O1-C2-C3 -6°; C2-C3-C4-C5 -43°", "delta_e_ev": 0.000}
{"conformer": "2", "shape": "H11-O1-C2-C3 -179°; C2-C3-C4-C5 -180°", "delta_e_ev": 0.019}

## O/C=C/c1cccs1

{"conformer": "1", "shape": "H9-O1-C2-C3 0°; C2-C3-C4-C5 180°", "delta_e_ev": 0.000}
{"conformer": "2", "shape": "H9-O1-C2-C3 179°; C2-C3-C4-C5 -180°", "delta_e_ev": 0.033}
{"conformer": "3", "shape": "H9-O1-C2-C3 0°; C2-C3-C4-C5 0°", "delta_e_ev": 0.045}
{"conformer": "4", "shape": "H9-O1-C2-C3 -179°; C2-C3-C4-C5 0°", "delta_e_ev": 0.087}

## O/C=C\c1cccs1

{"conformer": "1", "shape": "H9-O1-C2-C3 -5°; C2-C3-C4-C5 -40°", "delta_e_ev": 0.000}
{"conformer": "2", "shape": "H9-O1-C2-C3 9°; C2-C3-C4-C5 -159°", "delta_e_ev": 0.003}
{"conformer": "3", "shape": "H9-O1-C2-C3 -180°; C2-C3-C4-C5 -180°", "delta_e_ev": 0.029}
{"conformer": "4", "shape": "H9-O1-C2-C3 -180°; C2-C3-C4-C5 0°", "delta_e_ev": 0.047}